Relaxed molecules, calculated positions (Å). Atoms in no particular order

{"atoms": ["C", "H", "H", "C", "O", "H", "H", "C", "C", "H", "C", "H", "H", "H", "C", "C", "H", "C", "H", "C", "C", "H", "H", "H", "H"],
 "positions": [[0.936, -1.285, -1.08], [-0.349, -1.161, 1.424], [1.348, -1.916, -1.86], [0.045, -0.355, -1.463], [1.279, -1.466, 2.729], [-1.082, 1.935, -2.385], [-2.644, 0.054, -1.292], [1.45, -1.593, 0.258], [1.317, -0.089, 2.354], [-2.187, 2.569, 0.404], [-0.933, 2.053, -1.311], [2.905, -2.629, 1.38], [-0.164, 0.84, 0.307], [-0.22, 2.856, -1.135], [-0.651, 0.679, -0.651], [-2.284, 2.086, -0.566], [-3.145, 2.499, -1.086], [-2.183, 0.551, -0.437], [0.673, 0.562, 2.931], [0.733, -1.099, 1.465], [2.535, -2.369, 0.4], [-2.529, 0.078, 0.481], [2.305, 0.287, 2.117], [-0.208, -0.34, -2.519], [3.054, -2.749, -0.468]]}

Bonds of each atom but hydrogen, with their lengths:
C1: H3 1.085, C4 1.344, C8 1.466
C4: C1 1.344, C15 1.488, H24 1.086
O5: C9 1.428, C20 1.425
C8: C1 1.466, C20 1.488, C21 1.341
C9: O5 1.428, H19 1.082, C20 1.467, H23 1.083
C11: H6 1.091, H14 1.088, C15 1.550, C16 1.543
C15: C4 1.488, C11 1.550, H13 1.087, C18 1.552
C16: H10 1.088, C11 1.543, H17 1.087, C18 1.544
C18: H7 1.091, C15 1.552, C16 1.544, H22 1.089
C20: H2 1.085, O5 1.425, C8 1.488, C9 1.467
C21: C8 1.341, H12 1.079, H25 1.080

Double bonds: C1=C4, C8=C21

SMILES: C=C(/C=C\C1CCC1)[C@@H]1CO1

Atoms in the order of the SMILES: C21, C8, C1, C4, C15, C18, C16, C11, C20, C9, O5


{"atoms": ["C", "H", "H", "C", "C", "H", "H", "H", "C", "C", "C", "C", "H", "H", "H"],
 "positions": [[-1.079, 0.634, 0.889], [-0.309, -0.233, 2.633], [0.194, 1.859, -1.773], [1.211, -1.058, -0.257], [1.174, 0.13, -1.081], [1.922, -1.825, -0.538], [-1.616, 1.394, 1.442], [2.083, 0.381, -1.613], [0.105, 0.938, -1.211], [-1.219, 0.577, -0.603], [-0.308, -0.249, 1.55], [0.548, -1.227, 0.917], [-1.48, -0.444, -0.898], [0.777, -2.118, 1.491], [-2.004, 1.244, -0.95]]}

Bonds of each atom but hydrogen, with their lengths:
C1: H7 1.082, C10 1.500, C11 1.346
C4: C5 1.446, H6 1.083, C12 1.359
C5: C4 1.446, H8 1.083, C9 1.346
C9: H3 1.083, C5 1.346, C10 1.501
C10: C1 1.500, C9 1.501, H13 1.094, H15 1.087
C11: C1 1.346, H2 1.083, C12 1.446
C12: C4 1.359, C11 1.446, H14 1.084

Double bonds: C1=C11, C4=C12, C5=C9

SMILES: C1=CC=CCC=C1

Atoms in the order of the SMILES: C4, C12, C11, C1, C10, C9, C5


{"atoms": ["C", "C", "C", "H", "H", "O", "H", "H", "H", "H", "H", "H", "Si", "C", "O", "H", "N", "S"],
 "positions": [[-1.104, -0.921, 1.154], [-0.124, 0.507, -2.635], [-1.894, -1.103, 2.37], [-0.999, 0.833, -3.191], [2.222, 1.666, 0.708], [-0.895, 1.831, -0.44], [-0.332, -0.428, -2.119], [0.443, 0.27, 2.061], [2.854, 0.313, -1.255], [0.728, 0.405, -3.306], [-1.18, -1.822, 0.547], [0.748, -1.474, 2.118], [1.786, 0.717, -0.329], [0.355, -0.665, 1.506], [1.127, -0.62, 0.31], [-1.489, -0.073, 0.586], [-2.485, -1.248, 3.352], [0.238, 1.812, -1.439]]}

Bonds of each atom but hydrogen, with their lengths:
C1: C3 1.461, H11 1.089, C14 1.523, H16 1.091
C2: H4 1.087, H7 1.088, H10 1.089, S18 1.807
C3: C1 1.461, N17 1.155
O6: S18 1.511
Si13: H5 1.472, H9 1.470, O15 1.622, S18 2.197
C14: C1 1.523, H8 1.091, H12 1.088, O15 1.424
O15: Si13 1.622, C14 1.424
N17: C3 1.155
S18: C2 1.807, O6 1.511, Si13 2.197

Double bond: O6=S18
Triple bond: C3#N17

SMILES: C[S@@](=O)[SiH2]OCCC#N

Atoms in the order of the SMILES: C2, S18, O6, Si13, O15, C14, C1, C3, N17


{"atoms": ["O", "C", "H", "H", "C", "H", "C", "C", "H", "H", "H", "C", "H", "H", "H", "H", "C", "C", "C", "C", "O", "H", "H", "H", "H", "H", "C", "C", "H"],
 "positions": [[3.634, 0.485, -0.566], [-2.162, 0.427, 0.808], [-1.042, 0.613, -3.572], [1.727, -0.114, -2.395], [-1.764, -1.337, 2.638], [1.722, 1.96, -1.141], [-0.235, 0.784, -2.878], [-0.329, 0.1, -1.529], [1.481, -1.422, 0.422], [3.146, -1.373, 1.056], [0.505, -1.301, -3.028], [1.46, 1.401, -0.243], [0.184, 1.779, -2.9], [-1.174, -0.563, -1.413], [-1.562, -2.396, 2.762], [1.833, -0.434, 1.826], [2.555, 0.361, -0.031], [-2.11, -1.038, 1.203], [2.245, -0.795, 0.882], [0.686, -0.348, -2.555], [-2.315, -1.917, 0.394], [-2.604, -1.05, 3.272], [-2.671, 0.501, -0.151], [-2.736, 0.982, 1.551], [-0.407, 1.53, 1.605], [-0.903, -0.747, 2.952], [0.069, 0.835, -0.304], [-0.763, 0.987, 0.737], [1.528, 2.094, 0.601]]}

Bonds of each atom but hydrogen, with their lengths:
O1: C17 1.211
C2: C18 1.518, H23 1.088, H24 1.091, C28 1.509
C5: H15 1.085, C18 1.506, H22 1.091, H26 1.090
C7: H3 1.078, C8 1.515, H13 1.080, C20 1.495
C8: C7 1.515, H14 1.080, C20 1.511, C27 1.483
C12: H6 1.090, C17 1.525, C27 1.503, H29 1.094
C17: O1 1.211, C12 1.525, C19 1.505
C18: C2 1.518, C5 1.506, O21 1.212
C19: H9 1.090, H10 1.085, H16 1.091, C17 1.505
C20: H4 1.079, C7 1.495, C8 1.511, H11 1.079
O21: C18 1.212
C27: C8 1.483, C12 1.503, C28 1.341
C28: C2 1.509, H25 1.084, C27 1.341

Double bonds: O1=C17, C18=O21, C27=C28

SMILES: CC(=O)C/C=C(/CC(C)=O)C1CC1

Atoms in the order of the SMILES: C5, C18, O21, C2, C28, C27, C12, C17, C19, O1, C8, C7, C20


{"atoms": ["N", "C", "C", "H", "C", "C", "C", "H", "C", "H", "H", "C", "H", "H", "H", "H", "H", "O", "C", "C", "C", "H", "C", "H", "C", "C", "O", "H", "H"],
 "positions": [[-0.549, -0.386, -5.128], [-2.69, -1.727, -2.713], [1.539, -0.89, -0.774], [-1.374, 1.524, 1.976], [1.176, -0.092, 0.395], [1.924, 0.974, 2.458], [-1.21, -1.722, -2.959], [1.696, 1.598, 5.15], [0.77, -1.365, -1.758], [-4.643, -1.21, -3.265], [-0.918, 0.181, -0.04], [-0.119, 0.393, 0.651], [-2.98, -2.256, -1.815], [1.194, -1.943, -2.571], [0.805, 3.103, 5.468], [-3.305, -0.616, -4.396], [3.182, -0.14, 1.142], [0.268, 2.19, 3.765], [-3.592, -1.152, -3.502], [0.635, 1.443, 2.69], [-0.842, -0.969, -4.174], [2.73, 1.185, 3.142], [2.176, 0.217, 1.317], [2.586, -1.147, -0.865], [-0.381, 1.147, 1.779], [1.281, 2.502, 4.701], [-0.586, -1.168, -1.814], [-0.86, -2.751, -3.096], [2.085, 3.076, 4.236]]}

Bonds of each atom but hydrogen, with their lengths:
N1: C21 1.156
C2: C7 1.500, H13 1.082, C19 1.329
C3: C5 1.461, C9 1.336, H24 1.082
C5: C3 1.461, C12 1.406, C23 1.395
C6: C20 1.391, H22 1.078, C23 1.392
C7: C2 1.500, C21 1.476, O27 1.417, H28 1.095
C9: C3 1.336, H14 1.084, O27 1.371
C12: C5 1.406, H11 1.077, C25 1.382
O18: C20 1.360, C26 1.414
C19: C2 1.329, H10 1.079, H16 1.081
C20: C6 1.391, O18 1.360, C25 1.396
C21: N1 1.156, C7 1.476
C23: C5 1.395, C6 1.392, H17 1.082
C25: H4 1.080, C12 1.382, C20 1.396
C26: H8 1.091, H15 1.084, O18 1.414, H29 1.092
O27: C7 1.417, C9 1.371

Double bonds: C2=C19, C3=C9
Triple bond: N1#C21
Aromatic bonds: C5:C12, C5:C23, C6:C20, C6:C23, C12:C25, C20:C25

SMILES: C=C[C@@H](C#N)O/C=C\c1ccc(OC)cc1

Atoms in the order of the SMILES: C19, C2, C7, C21, N1, O27, C9, C3, C5, C12, C25, C20, O18, C26, C6, C23


{"atoms": ["C", "O", "Si", "H", "O", "C", "H", "H", "C", "H", "O", "H", "H", "C", "C", "H", "H", "C", "C", "H", "H", "H", "H", "H", "H", "O", "H", "H", "H", "C", "H"],
 "positions": [[1.321, -0.423, 0.517], [0.736, 1.823, -0.122], [-1.449, 0.557, 0.559], [-2.034, 2.6, -0.683], [2.342, -1.648, -1.858], [1.191, -1.919, 0.254], [1.611, -2.501, 1.076], [1.213, -0.235, 1.586], [1.888, -2.366, -0.999], [0.964, -0.268, -1.9], [1.965, -3.705, -1.078], [2.33, -0.105, 0.248], [-3.492, 1.725, -0.196], [1.772, 2.196, -1.013], [-2.477, 1.61, -0.578], [2.026, 3.223, -0.767], [-2.282, 1.463, 2.702], [-2.208, -1.147, 0.708], [-1.297, 1.33, 2.251], [0.15, -2.229, 0.163], [-0.707, 0.711, 2.929], [-2.195, -1.669, -0.251], [2.664, 1.576, -0.899], [-2.531, 1.157, -1.567], [-0.818, 2.306, 2.18], [0.123, 0.061, -1.555], [2.403, -3.906, -1.915], [-1.697, -1.767, 1.447], [1.436, 2.146, -2.049], [0.302, 0.462, -0.215], [-3.25, -1.059, 1.023]]}

Bonds of each atom but hydrogen, with their lengths:
C1: C6 1.524, H8 1.091, H12 1.092, C30 1.535
O2: C14 1.416, C30 1.432
Si3: C15 1.860, C18 1.871, C19 1.866, C30 1.917
O5: C9 1.208
C6: C1 1.524, H7 1.091, C9 1.502, H20 1.090
C9: O5 1.208, C6 1.502, O11 1.344
O11: C9 1.344, H27 0.966
C14: O2 1.416, H16 1.086, H23 1.092, H29 1.090
C15: Si3 1.860, H4 1.090, H13 1.091, H24 1.089
C18: Si3 1.871, H22 1.092, H28 1.092, H31 1.092
C19: Si3 1.866, H17 1.091, H21 1.091, H25 1.090
O26: H10 0.967, C30 1.410
C30: C1 1.535, O2 1.432, Si3 1.917, O26 1.410

Double bond: O5=C9

SMILES: CO[C@@](O)(CCC(=O)O)[Si](C)(C)C

Atoms in the order of the SMILES: C14, O2, C30, O26, C1, C6, C9, O5, O11, Si3, C18, C19, C15


{"atoms": ["H", "C", "H", "N", "C", "C", "H", "Cl", "C", "H", "H", "C", "H", "H", "C", "H", "C"],
 "positions": [[2.878, -0.04, 1.229], [0.465, 0.862, 1.335], [-1.304, -0.094, -2.3], [-3.574, 0.992, 0.616], [-2.807, 0.216, 0.232], [-0.908, -0.138, -1.295], [1.006, 0.872, 2.272], [2.436, -1.945, -0.081], [2.416, -0.182, 0.257], [-0.52, 1.306, 1.32], [3.032, 0.275, -0.513], [1.018, 0.347, 0.231], [-1.228, -1.082, 0.605], [0.91, 0.644, -1.924], [0.332, 0.307, -1.07], [-2.338, -1.599, -0.665], [-1.809, -0.741, -0.25]]}

Bonds of each atom but hydrogen, with their lengths:
C2: H7 1.082, H10 1.081, C12 1.338
N4: C5 1.157
C5: N4 1.157, C17 1.464
C6: H3 1.081, C15 1.337, C17 1.506
Cl8: C9 1.795
C9: H1 1.086, Cl8 1.795, H11 1.087, C12 1.495
C12: C2 1.338, C9 1.495, C15 1.471
C15: C6 1.337, C12 1.471, H14 1.085
C17: C5 1.464, C6 1.506, H13 1.089, H16 1.090

Double bonds: C2=C12, C6=C15
Triple bond: N4#C5

SMILES: C=C(/C=C\CC#N)CCl

Atoms in the order of the SMILES: C2, C12, C15, C6, C17, C5, N4, C9, Cl8


{"atoms": ["H", "C", "O", "H", "C", "O", "C", "H", "H", "C", "C", "C", "H", "C", "C", "H", "C", "C", "H", "H", "H", "C", "H", "O", "H", "H", "H", "H", "H", "H", "C"],
 "positions": [[-3.164, 3.28, -1.246], [0.9, 1.161, 0.719], [0.698, 3.293, -0.378], [-0.108, 3.655, 0.011], [0.487, 1.897, -0.561], [-1.973, 3.266, 0.517], [1.858, -0.948, -0.256], [2.66, -0.352, -0.671], [1.184, 1.591, -1.344], [0.886, -0.329, 0.53], [0.801, -3.107, 0.066], [-0.162, -2.486, 0.857], [2.226, 2.525, 0.904], [-1.981, 1.914, 0.006], [-3.09, 2.825, -0.266], [1.048, -4.833, -1.191], [-0.935, 1.608, -1.03], [0.78, -4.592, -0.163], [1.493, -5.094, 0.49], [0.201, 1.429, 1.521], [-0.207, -5.006, 0.038], [1.813, -2.316, -0.482], [-4.013, 2.732, 0.29], [2.208, 1.574, 1.064], [-1.116, 2.209, -1.923], [-1.017, 0.557, -1.312], [-2.125, 1.177, 0.786], [-0.864, -0.654, 1.725], [-0.949, -3.078, 1.302], [2.577, -2.781, -1.094], [-0.117, -1.114, 1.09]]}

Bonds of each atom but hydrogen, with their lengths:
C2: C5 1.533, C10 1.502, H20 1.097, O24 1.414
O3: H4 0.965, C5 1.424
C5: C2 1.533, O3 1.424, H9 1.092, C17 1.525
O6: C14 1.445, C15 1.434
C7: H8 1.082, C10 1.395, C22 1.387
C10: C2 1.502, C7 1.395, C31 1.391
C11: C12 1.392, C18 1.503, C22 1.396
C12: C11 1.392, H29 1.081, C31 1.392
C14: O6 1.445, C15 1.461, C17 1.504, H27 1.083
C15: H1 1.083, O6 1.434, C14 1.461, H23 1.082
C17: C5 1.525, C14 1.504, H25 1.092, H26 1.091
C18: C11 1.503, H16 1.089, H19 1.089, H21 1.089
C22: C7 1.387, C11 1.396, H30 1.084
O24: C2 1.414, H13 0.965
C31: C10 1.391, C12 1.392, H28 1.083

Aromatic bonds: C7:C10, C7:C22, C10:C31, C11:C12, C11:C22, C12:C31

SMILES: Cc1ccc([C@@H](O)[C@H](O)C[C@@H]2CO2)cc1

Atoms in the order of the SMILES: C18, C11, C12, C31, C10, C2, O24, C5, O3, C17, C14, C15, O6, C7, C22